## Conformers, calculated (isolated molecules, atoms numbered as in the SMILES, hydrogens last, machine-learned potential, ±0.004 eV)

### CC/C(CC(N)=O)=N\O

conformer: shape | ΔE (eV)
1: C1-C2-C3-C4 -93°; C2-C3-C4-C5 -74°; C3-C4-C5-N6 -47°; C4-C5-N6-H17 -3°; C3-N8-O9-H19 -178° | 0.000
2: C1-C2-C3-C4 -94°; C2-C3-C4-C5 75°; C3-C4-C5-N6 62°; C4-C5-N6-H17 -9°; C3-N8-O9-H19 175° | 0.006

### C=C(C)[C@@H]1C=C[C@H](B(O)O)C=C1

1: C1-C2-C4-C5 7°; C6-C7-B8-O9 -61°; C7-B8-O9-H22 1°; C7-B8-O10-H23 180° | 0.000
2: C1-C2-C4-C5 -123°; C6-C7-B8-O9 -26°; C7-B8-O9-H22 1°; C7-B8-O10-H23 176° | 0.017
3: C1-C2-C4-C5 -120°; C6-C7-B8-O9 53°; C7-B8-O9-H22 180°; C7-B8-O10-H23 -179° | 0.211

### C=C(C)[C@@H]1C=C[C@@H](B(O)O)C=C1

1: C1-C2-C4-C5 -117°; C6-C7-B8-O9 25°; C7-B8-O9-H22 -2°; C7-B8-O10-H23 -176° | 0.000
2: C1-C2-C4-C5 -119°; C6-C7-B8-O9 -82°; C7-B8-O9-H22 -4°; C7-B8-O10-H23 3° | 0.110

### CSCOCCl

1: C1-S2-C3-O4 66°; S2-C3-O4-C5 67°; C3-O4-C5-Cl6 70° | 0.000
2: C1-S2-C3-O4 100°; S2-C3-O4-C5 -58°; C3-O4-C5-Cl6 -68° | 0.052
3: C1-S2-C3-O4 71°; S2-C3-O4-C5 180°; C3-O4-C5-Cl6 73° | 0.097
4: C1-S2-C3-O4 69°; S2-C3-O4-C5 -171°; C3-O4-C5-Cl6 -70° | 0.103
5: C1-S2-C3-O4 64°; S2-C3-O4-C5 71°; C3-O4-C5-Cl6 -179° | 0.180

### C=C(C)CC(O)(O)C=O

1: C1-C2-C4-C5 -95°; C2-C4-C5-O6 58°; C4-C5-O6-H17 -44°; C4-C5-O7-H18 -143°; C4-C5-C8-O9 125°; hydrogen bond O7-H···O9 2.11 Å | 0.000
2: C1-C2-C4-C5 -109°; C2-C4-C5-O6 165°; C4-C5-O6-H17 154°; C4-C5-O7-H18 130°; C4-C5-C8-O9 -128°; hydrogen bond O7-H···O9 2.01 Å | 0.042
3: C1-C2-C4-C5 -102°; C2-C4-C5-O6 179°; C4-C5-O6-H17 -122°; C4-C5-O7-H18 -155°; C4-C5-C8-O9 119°; hydrogen bond O6-H···O9 2.00 Å | 0.067
4: C1-C2-C4-C5 90°; C2-C4-C5-O6 173°; C4-C5-O6-H17 154°; C4-C5-O7-H18 122°; C4-C5-C8-O9 -122°; hydrogen bond O7-H···O9 2.02 Å | 0.090
5: C1-C2-C4-C5 12°; C2-C4-C5-O6 168°; C4-C5-O6-H17 157°; C4-C5-O7-H18 138°; C4-C5-C8-O9 -136°; hydrogen bond O7-H···O9 2.04 Å | 0.095

### O=C(Cn1cccc1)[C@H]1CNCc2ncsc21

1: O1-C2-C3-N4 107°; C2-C3-N4-C5 -55°; O1-C2-C9-C10 87° | 0.000
2: O1-C2-C3-N4 -147°; C2-C3-N4-C5 63°; O1-C2-C9-C10 -70° | 0.013
3: O1-C2-C3-N4 -160°; C2-C3-N4-C5 -92°; O1-C2-C9-C10 -78° | 0.013
4: O1-C2-C3-N4 -126°; C2-C3-N4-C5 -99°; O1-C2-C9-C10 93° | 0.027
5: O1-C2-C3-N4 150°; C2-C3-N4-C5 -68°; O1-C2-C9-C10 -33° | 0.065